## Reaction thermochemistry (computed, gas phase, 298.15 K, machine-learned potential, ±0.03 eV)

reaction                                                                                         type                                              ΔH (eV)
CCNC(=O)CC1CC1 + chlorine (ClCl) → CCNC(=O)C(Cl)C1CC1 + hydrogen chloride (Cl)                   chlorination of a saturated carbon                -1.286
CCNC(=O)CC1CC1 + water (O) → ethylamine (CCN) + carboxymethylcyclopropane (O=C(O)CC1CC1)         hydrolysis of the C(=O)-N bond                    0.299
CCNC(=O)CC1CC1 + hydrogen ([H][H]) → CCNC(=O)CC(C)C                                              opening of the three-membered ring with hydrogen  -1.648
CCNC(=O)CC1CC1 + chlorine (ClCl) → CCNC(=O)CC1(Cl)CC1 + hydrogen chloride (Cl)                   chlorination of a saturated carbon                -1.296
CCNC(=O)CC1CC1 + methane (C) → methylcyclopropane (CC1CC1) + CCNC(C)=O                           exchange of groups with methane                   0.138
CCNC(=O)CC1CC1 + methane (C) → ethane (CC) + CNC(=O)CC1CC1                                       exchange of groups with methane                   0.201
CCNC(=O)CC1CC1 + hydrogen ([H][H]) → CCCCC(=O)NCC                                                opening of the three-membered ring with hydrogen  -1.568
CCNC(=O)CCO → C=CC(=O)NCC + water (O)                                                            loss of water                                     0.477
CCNC(=O)CCO + chlorine (ClCl) → CCNC(=O)C(Cl)CO + hydrogen chloride (Cl)                         chlorination of a saturated carbon                -1.272
CCNC(=O)CCO → CCNC(=O)CC=O + hydrogen ([H][H])                                                   loss of hydrogen from the alcohol                 0.844
CCNC(=O)CCO + methane (C) → CCNC(C)=O + ethanol (CCO)                                            exchange of groups with methane                   0.238
CCNC(=O)CCO + water (O) → ethylamine (CCN) + O=C(O)CCO                                           hydrolysis of the C(=O)-N bond                    0.307
CCNC(=O)CCO + methane (C) → ethane (CC) + CNC(=O)CCO                                             exchange of groups with methane                   0.199
CCNC(=O)CCO + chlorine (ClCl) → CC(Cl)NC(=O)CCO + hydrogen chloride (Cl)                         chlorination of a saturated carbon                -1.367
CCNC(=O)CCc1ccccc1 + nitric acid (O[N+](=O)[O-]) → CCNC(=O)CCc1ccccc1[N+](=O)[O-] + water (O)    nitration of the aromatic ring with nitric acid   -1.264
CCNC(=O)CCc1ccccc1 + methane (C) → CCNC(=O)CC + toluene (Cc1ccccc1)                              exchange of groups with methane                   0.203
CCNC(=O)CCc1ccccc1 + nitric acid (O[N+](=O)[O-]) → CCNC(=O)CCc1cccc([N+](=O)[O-])c1 + water (O)  nitration of the aromatic ring with nitric acid   -1.354
CCNC(=O)CCc1ccccc1 + chlorine (ClCl) → O=C(CCc1ccccc1)NCCCl + hydrogen chloride (Cl)             chlorination of a saturated carbon                -1.244
CCNC(=O)CCc1ccccc1 + chlorine (ClCl) → CCNC(=O)CCc1ccccc1Cl + hydrogen chloride (Cl)             chlorination of the aromatic ring                 -1.299
CCNC(=O)CCc1ccccc1 + chlorine (ClCl) → CCNC(=O)CCc1ccc(Cl)cc1 + hydrogen chloride (Cl)           chlorination of the aromatic ring                 -1.262
CCNC(=O)CCc1ccccc1 + chlorine (ClCl) → CCNC(=O)CC(Cl)c1ccccc1 + hydrogen chloride (Cl)           chlorination of a saturated carbon                -1.284
CCNC(=O)CCc1ccccc1 + water (O) → ethylamine (CCN) + O=C(O)CCc1ccccc1                             hydrolysis of the C(=O)-N bond                    0.334